Conformers, computed (isolated molecules, atoms numbered as in the SMILES, hydrogens last, ±0.004 eV):

**N#CCSCCN**

conformer: shape, ΔE (eV)
1: C2-C3-S4-C5 -48°; C3-S4-C5-C6 -73°; S4-C5-C6-N7 68°; C5-C6-N7-H14 66°, 0.000
2: C2-C3-S4-C5 -54°; C3-S4-C5-C6 -67°; S4-C5-C6-N7 -62°; C5-C6-N7-H14 61°, 0.035
3: C2-C3-S4-C5 81°; C3-S4-C5-C6 -66°; S4-C5-C6-N7 -59°; C5-C6-N7-H14 65°, 0.047
4: C2-C3-S4-C5 66°; C3-S4-C5-C6 92°; S4-C5-C6-N7 -56°; C5-C6-N7-H14 -165°, 0.047
5: C2-C3-S4-C5 -50°; C3-S4-C5-C6 -67°; S4-C5-C6-N7 -178°; C5-C6-N7-H14 172°, 0.072

15
N#CCSCCN conformer 1, 0.000 eV
N 2.873 0.094 -0.453
C 2.008 0.851 -0.324
C 0.861 1.734 -0.156
S -0.093 1.325 1.333
C -0.277 -0.466 1.197
C -1.245 -0.956 0.135
N -0.729 -0.680 -1.204
H 1.201 2.759 -0.022
H 0.235 1.657 -1.040
H -0.630 -0.763 2.185
H 0.711 -0.910 1.060
H -1.429 -2.022 0.316
H -2.194 -0.433 0.248
H 0.110 -1.222 -1.373
H -1.402 -0.965 -1.903

15
N#CCSCCN conformer 2, 0.035 eV
N 1.290 -1.277 -2.775
C 0.817 -1.569 -1.761
C 0.213 -1.869 -0.467
S -1.337 -0.966 -0.206
C -0.774 0.728 -0.501
C 0.208 1.247 0.532
N -0.414 1.286 1.848
H 0.933 -1.655 0.320
H -0.041 -2.926 -0.417
H -1.688 1.320 -0.473
H -0.354 0.783 -1.505
H 1.130 0.653 0.488
H 0.480 2.265 0.250
H -0.697 0.354 2.125
H 0.236 1.625 2.542

15
N#CCSCCN conformer 3, 0.047 eV
N -0.898 1.834 -1.941
C -0.073 1.812 -1.131
C 0.950 1.765 -0.089
S 0.397 0.932 1.421
C 0.635 -0.800 0.954
C -0.272 -1.299 -0.157
N -1.668 -1.161 0.226
H 1.847 1.282 -0.475
H 1.211 2.783 0.194
H 0.423 -1.346 1.873
H 1.685 -0.948 0.697
H -0.017 -0.793 -1.096
H -0.058 -2.360 -0.301
H -1.897 -0.180 0.329
H -2.266 -1.521 -0.504

15
N#CCSCCN conformer 4, 0.047 eV
N 2.337 -2.497 0.883
C 1.980 -1.733 0.092
C 1.500 -0.754 -0.879
S -0.252 -0.994 -1.280
C -0.990 -0.583 0.325
C -1.386 0.878 0.455
N -0.246 1.755 0.191
H 1.658 0.247 -0.484
H 2.050 -0.866 -1.811
H -0.279 -0.871 1.099
H -1.866 -1.222 0.425
H -2.238 1.077 -0.203
H -1.718 1.048 1.479
H -0.444 2.690 0.518
H -0.107 1.824 -0.809

**N#CCSCCc1ccccc1**

1: C2-C3-S4-C5 52°; C3-S4-C5-C6 83°; S4-C5-C6-C7 -62°; C5-C6-C7-C8 107°, 0.000
2: C2-C3-S4-C5 -48°; C3-S4-C5-C6 -61°; S4-C5-C6-C7 -179°; C5-C6-C7-C8 -82°, 0.057
3: C2-C3-S4-C5 52°; C3-S4-C5-C6 55°; S4-C5-C6-C7 52°; C5-C6-C7-C8 -121°, 0.092
4: C2-C3-S4-C5 -61°; C3-S4-C5-C6 179°; S4-C5-C6-C7 179°; C5-C6-C7-C8 -90°, 0.096

**N#CCSCO**

1: C2-C3-S4-C5 67°; C3-S4-C5-O6 63°; S4-C5-O6-H11 61°, 0.000
2: C2-C3-S4-C5 82°; C3-S4-C5-O6 -56°; S4-C5-O6-H11 -53°, 0.058
3: C2-C3-S4-C5 -170°; C3-S4-C5-O6 64°; S4-C5-O6-H11 60°, 0.068
4: C2-C3-S4-C5 59°; C3-S4-C5-O6 61°; S4-C5-O6-H11 -152°, 0.080
5: C2-C3-S4-C5 -178°; C3-S4-C5-O6 -64°; S4-C5-O6-H11 172°, 0.187

11
N#CCSCO conformer 1, 0.000 eV
N 2.039 -1.547 -1.287
C 0.966 -1.456 -0.866
C -0.377 -1.293 -0.319
S -0.358 -0.428 1.272
C 0.210 1.178 0.667
O -0.683 1.791 -0.226
H -0.991 -0.737 -1.025
H -0.829 -2.267 -0.149
H 1.147 1.048 0.132
H 0.387 1.772 1.564
H -1.512 1.940 0.236

11
N#CCSCO conformer 2, 0.058 eV
N 1.048 -1.386 -2.206
C 1.163 -0.938 -1.147
C 1.324 -0.348 0.180
S 0.524 1.271 0.331
C -1.164 0.711 0.659
O -1.683 -0.148 -0.316
H 0.925 -1.024 0.934
H 2.383 -0.199 0.375
H -1.740 1.632 0.771
H -1.187 0.159 1.595
H -1.594 0.269 -1.177

11
N#CCSCO conformer 3, 0.068 eV
N 1.626 -3.179 -0.451
C 1.142 -2.133 -0.533
C 0.534 -0.812 -0.632
S 0.699 0.064 0.951
C -0.390 1.443 0.539
O -1.723 1.067 0.310
H -0.524 -0.915 -0.867
H 1.026 -0.249 -1.423
H -0.046 1.924 -0.373
H -0.287 2.142 1.371
H -2.056 0.647 1.107

11
N#CCSCO conformer 4, 0.080 eV
N -1.206 -0.971 -2.153
C -0.814 -1.189 -1.087
C -0.301 -1.388 0.264
S 1.312 -0.600 0.499
C 0.827 1.082 0.117
O -0.153 1.523 1.034
H -1.009 -0.981 0.982
H -0.166 -2.449 0.460
H 0.456 1.123 -0.909
H 1.747 1.664 0.193
H -0.692 2.186 0.598

**N#CCSCc1ccc(C(F)(F)F)cc1**

1: C2-C3-S4-C5 -56°; C3-S4-C5-C6 -57°; S4-C5-C6-C7 112°; C8-C9-C10-F11 31°, 0.000
2: C2-C3-S4-C5 -60°; C3-S4-C5-C6 177°; S4-C5-C6-C7 90°; C8-C9-C10-F11 154°, 0.095
3: C2-C3-S4-C5 80°; C3-S4-C5-C6 -58°; S4-C5-C6-C7 -66°; C8-C9-C10-F11 150°, 0.106
4: C2-C3-S4-C5 179°; C3-S4-C5-C6 -59°; S4-C5-C6-C7 115°; C8-C9-C10-F11 149°, 0.132
5: C2-C3-S4-C5 180°; C3-S4-C5-C6 -59°; S4-C5-C6-C7 113°; C8-C9-C10-F11 88°, 0.133

**N#CCSCc1ccc(Cl)cc1**

1: C2-C3-S4-C5 57°; C3-S4-C5-C6 57°; S4-C5-C6-C7 67°, 0.000
2: C2-C3-S4-C5 60°; C3-S4-C5-C6 -177°; S4-C5-C6-C7 88°, 0.094
3: C2-C3-S4-C5 -81°; C3-S4-C5-C6 58°; S4-C5-C6-C7 -113°, 0.109
4: C2-C3-S4-C5 -180°; C3-S4-C5-C6 -59°; S4-C5-C6-C7 114°, 0.128
5: C2-C3-S4-C5 180°; C3-S4-C5-C6 180°; S4-C5-C6-C7 89°, 0.186

**N#CCSCc1ccccc1**

1: C2-C3-S4-C5 58°; C3-S4-C5-C6 56°; S4-C5-C6-C7 67°, 0.000
2: C2-C3-S4-C5 -60°; C3-S4-C5-C6 178°; S4-C5-C6-C7 90°, 0.095
3: C2-C3-S4-C5 83°; C3-S4-C5-C6 -55°; S4-C5-C6-C7 -67°, 0.112
4: C2-C3-S4-C5 -179°; C3-S4-C5-C6 58°; S4-C5-C6-C7 65°, 0.119
5: C2-C3-S4-C5 180°; C3-S4-C5-C6 -180°; S4-C5-C6-C7 -89°, 0.182